A distorted molecule, calculated forces (eV/Å, ±0.009) and positions (Å). Atoms in the order of the SMILES, hydrogens last

C=C[C@H](S/C=C/[Si](C)(C)C)N(C)C

Energy above the relaxed shape: 0.522 eV

atom Fx Fy Fz x y z
C1 0.012 0.003 -0.007 -0.764 2.396 -2.508
C2 -0.012 -0.011 -0.030 -0.672 2.590 -1.194
C3 -0.001 0.016 -0.004 -1.728 2.211 -0.195
S4 0.001 -0.002 0.018 -0.940 1.599 1.377
C5 0.003 -0.004 -0.003 0.249 0.459 0.782
C6 -0.030 -0.039 0.025 0.916 -0.404 1.563
Si7 0.173 -0.046 -0.087 2.194 -1.574 0.892
C8 0.013 -0.035 -0.004 2.253 -1.415 -0.968
C9 2.311 -2.180 -1.116 1.730 -3.321 1.369
C10 -0.002 0.022 -0.008 3.868 -1.171 1.619
N11 -0.005 -0.011 -0.001 -2.780 1.393 -0.734
C12 0.002 0.003 -0.011 -2.403 0.013 -0.997
C13 -0.005 -0.043 -0.019 -3.979 1.436 0.086
H14 -0.016 -0.008 0.012 0.024 2.732 -3.167
H15 0.007 0.005 0.005 -1.629 1.919 -2.944
H16 0.014 0.006 0.012 0.195 3.086 -0.776
H17 0.004 -0.003 0.005 -2.190 3.134 0.163
H18 -0.005 -0.006 -0.010 0.441 0.519 -0.284
H19 0.005 0.005 -0.003 0.675 -0.413 2.624
H20 -0.018 0.015 0.017 2.991 -2.107 -1.381
H21 -0.006 0.000 -0.003 1.289 -1.652 -1.421
H22 0.002 0.020 -0.002 2.534 -0.409 -1.280
H23 -2.686 2.553 1.257 2.625 -4.179 0.950
H24 0.122 -0.144 -0.063 0.767 -3.603 0.940
H25 0.128 -0.146 -0.024 1.655 -3.424 2.452
H26 -0.009 -0.008 -0.003 4.625 -1.881 1.280
H27 -0.010 -0.006 0.008 4.190 -0.170 1.330
H28 0.004 -0.002 0.013 3.840 -1.209 2.709
H29 0.000 -0.001 0.003 -2.235 -0.552 -0.072
H30 0.001 -0.002 0.004 -3.207 -0.465 -1.555
H31 -0.004 0.003 0.003 -1.497 -0.026 -1.596
H32 -0.006 0.022 0.006 -4.301 2.468 0.214
H33 0.017 0.016 0.013 -4.773 0.887 -0.420
H34 -0.005 0.006 0.000 -3.822 0.987 1.076